Conformers (computed, gas phase, atoms numbered as in the SMILES, hydrogens last, from a machine-learned potential, ±0.1 kcal/mol)

C(/C=C/[C@H]1CO1)=C\c1ccccc1

conformer: shape | ΔE (kcal/mol)
1: C7-C1-C2-C3 179°; C2-C3-C4-C5 153°; C1-C7-C8-C9 175° | 0.00
2: C7-C1-C2-C3 -179°; C2-C3-C4-C5 -67°; C1-C7-C8-C9 -171° | 0.63
3: C7-C1-C2-C3 -30°; C2-C3-C4-C5 -71°; C1-C7-C8-C9 168° | 3.73
4: C7-C1-C2-C3 32°; C2-C3-C4-C5 -68°; C1-C7-C8-C9 -165° | 3.92
5: C7-C1-C2-C3 -29°; C2-C3-C4-C5 43°; C1-C7-C8-C9 2° | 5.62

C(/C=C\[C@H]1CO1)=C/c1ccccc1

1: C7-C1-C2-C3 -170°; C2-C3-C4-C5 150°; C1-C7-C8-C9 -144° | 0.00
2: C7-C1-C2-C3 -48°; C2-C3-C4-C5 136°; C1-C7-C8-C9 -40° | 1.20
3: C7-C1-C2-C3 -174°; C2-C3-C4-C5 -80°; C1-C7-C8-C9 -141° | 1.54
4: C7-C1-C2-C3 52°; C2-C3-C4-C5 157°; C1-C7-C8-C9 32° | 2.99

C(=C/[C@H]1CO1)/C=C/c1ccccc1

1: C1-C2-C3-C4 150°; C2-C1-C6-C7 -180°; C6-C7-C8-C9 172° | 0.00
2: C1-C2-C3-C4 -62°; C2-C1-C6-C7 178°; C6-C7-C8-C9 -5° | 0.80
3: C1-C2-C3-C4 -76°; C2-C1-C6-C7 -180°; C6-C7-C8-C9 -4° | 0.80
4: C1-C2-C3-C4 175°; C2-C1-C6-C7 40°; C6-C7-C8-C9 -170° | 3.09